## Enthalpies of homolysis, calculated (gas phase, 298.15 K, machine-learned potential, ±0.02 eV)

### C#CCC=COCCN

bond: radicals formed | enthalpy of homolysis (eV)
C-O: C#CCC=C[O] + [CH2]CN | 2.777
C-H: C#C[CH]C=COCCN + [H] (hydrogen atom) | 3.375
C-C: C#CCC=CO[CH2] + [CH2]N | 3.553
C-N: C#CCC=COC[CH2] + [NH2] (amino radical) | 3.769
C-C: C#C[CH2] + [CH]=COCCN | 3.936
C-H: C#CCC=COC[CH]N + [H] (hydrogen atom) | 3.953
C-H: C#CCC=CO[CH]CN + [H] (hydrogen atom) | 4.226
N-H: C#CCC=COCC[NH] + [H] (hydrogen atom) | 4.354
C-O: [CH]=CCC#C + NCC[O] | 4.368
C-H: C#CCC=[C]OCCN + [H] (hydrogen atom) | 4.716
C-C: [C]#C + [CH2]C=COCCN | 4.723
C-H: C#CC[C]=COCCN + [H] (hydrogen atom) | 4.809
C-H: [C]#CCC=COCCN + [H] (hydrogen atom) | 5.773

### CCC(C)(C)C(N)=O

C-C: [CH2]C (ethyl radical) + C[C](C)C(N)=O | 3.452
C-C: CC[C](C)C(N)=O + [CH3] (methyl radical) | 3.515
C-C: CC[C](C)C + N[C]=O | 3.641
C-C: [CH3] (methyl radical) + [CH2]C(C)(C)C(N)=O | 3.851
C-N: CCC(C)(C)[C]=O + [NH2] (amino radical) | 4.215
C-H: C[CH]C(C)(C)C(N)=O + [H] (hydrogen atom) | 4.254
C-H: [CH2]CC(C)(C)C(N)=O + [H] (hydrogen atom) | 4.382
C-H: [CH2]C(C)(CC)C(N)=O + [H] (hydrogen atom) | 4.409
N-H: CCC(C)(C)C([NH])=O + [H] (hydrogen atom) | 4.815

### C=C(F)C=CCC

C-C: [CH2]C=CC(=C)F + [CH3] (methyl radical) | 3.052
C-H: C=C(F)C=C[CH]C + [H] (hydrogen atom) | 3.446
C-H: [CH2]CC=CC(=C)F + [H] (hydrogen atom) | 4.413
C-C: [CH]=CC(=C)F + [CH2]C (ethyl radical) | 4.440
C-H: C=C(F)[C]=CCC + [H] (hydrogen atom) | 4.609
C-H: C=C(F)C=[C]CC + [H] (hydrogen atom) | 4.755
C-H: [CH]=C(F)C=CCC + [H] (hydrogen atom) | 5.016
C-F: C=[C]C=CCC + [F] (fluorine atom) | 5.060
C-C: C=[C]F + [CH]=CCC | 5.208

### CC(C)(C)CON=O

N-O: CC(C)(C)C[O] + [N]=O | 1.749
C-O: [CH2]C(C)(C)C + [O]N=O | 2.631
C-C: C[C](C)C (tert-butyl radical) + [CH2]ON=O | 3.699
C-C: [CH3] (methyl radical) + C[C](C)CON=O | 3.804
C-H: CC(C)(C)[CH]ON=O + [H] (hydrogen atom) | 4.189
C-H: [CH2]C(C)(C)CON=O + [H] (hydrogen atom) | 4.449

### OC=CO

O-H: [O]C=CO + [H] (hydrogen atom) | 3.127
C-O: [OH] (hydroxyl radical) + [CH]=CO | 4.706
C-H: O[C]=CO + [H] (hydrogen atom) | 4.841

### O=CN(CS)CCCO

C-S: [CH2]N(C=O)CCCO + [SH] (sulfanyl radical) | 2.897
C-C: [CH2]N(C=O)CS + [CH2]CO | 3.748
S-H: O=CN(C[S])CCCO + [H] (hydrogen atom) | 3.777
C-N: O=C[N]CCCO + [CH2]S | 3.788
C-C: [CH2]CN(C=O)CS + [CH2]O | 3.861
C-H: O=CN([CH]S)CCCO + [H] (hydrogen atom) | 3.948
C-N: [CH]=O (formyl radical) + OCCC[N]CS | 4.142
C-H: O=[C]N(CS)CCCO + [H] (hydrogen atom) | 4.153
C-H: O=CN(CS)CC[CH]O + [H] (hydrogen atom) | 4.162
C-N: O=C[N]CS + [CH2]CCO | 4.174
C-O: [CH2]CCN(C=O)CS + [OH] (hydroxyl radical) | 4.184
C-H: O=CN([CH]CCO)CS + [H] (hydrogen atom) | 4.223
C-H: O=CN(CS)C[CH]CO + [H] (hydrogen atom) | 4.383
O-H: [O]CCCN(C=O)CS + [H] (hydrogen atom) | 4.595

### O=C=NCBr

C-Br: [CH2]N=C=O + [Br] (bromine atom) | 2.597
C-N: [N]=C=O + [CH2]Br | 3.752
C-H: O=C=N[CH]Br + [H] (hydrogen atom) | 3.920

### COCCC(=O)OC

C-C: [CH2]OC + [CH2]C(=O)OC | 3.604
C-O: [CH3] (methyl radical) + COC(=O)CC[O] | 3.655
C-O: C[O] (methoxy radical) + [CH2]CC(=O)OC | 3.722
C-O: COCCC([O])=O + [CH3] (methyl radical) | 3.806
C-C: [CH2]COC + CO[C]=O | 4.093
C-H: COC[CH]C(=O)OC + [H] (hydrogen atom) | 4.134
C-H: CO[CH]CC(=O)OC + [H] (hydrogen atom) | 4.150
C-H: [CH2]OCCC(=O)OC + [H] (hydrogen atom) | 4.183
C-H: [CH2]OC(=O)CCOC + [H] (hydrogen atom) | 4.315
C-O: COCC[C]=O + C[O] (methoxy radical) | 4.367